Reaction thermochemistry, calculated (gas phase, 298.15 K, from a machine-learned potential, ±2 kJ/mol):

reaction: ΔH (kJ/mol); Gibbs energy of reaction (kJ/mol); log10 K
- O=C(O)C[SiH2]OCC(Cl)CO + Cl ⇌ O=C(O)C[SiH2]OCCCO + ClCl: 120.5; 114.8; -20.1
- CCO + CCO[SiH2]CC(=O)O ⇌ O=C(O)C[SiH2]OCCCO + C: -24.8; -10.7; 1.9
- CCCO + CO[SiH2]CC(=O)O ⇌ O=C(O)C[SiH2]OCCCO + C: -39.8; -24.3; 4.3
- O=C(O)C[SiH2]OC(Cl)CCO + Cl ⇌ O=C(O)C[SiH2]OCCCO + ClCl: 137.5; 132.3; -23.2
- C[SiH2]OCCCO + O=C=O ⇌ O=C(O)C[SiH2]OCCCO: 18.6; 69.8; -12.2
- COC(=O)C[SiH2]OCCCO + O ⇌ O=C(O)C[SiH2]OCCCO + CO: 14.8; 9.2; -1.6
- CNC(=O)C[SiH2]OCCCO + O ⇌ O=C(O)C[SiH2]OCCCO + CN: 26.3; 21.8; -3.8
- O=CCCO[SiH2]CC(=O)O + [H][H] ⇌ O=C(O)C[SiH2]OCCCO: -83.3; -45.3; 7.9
- CNC(=O)[SiH2]OCS + O ⇌ O=C(O)[SiH2]OCS + CN: 28.7; 29.8; -5.2
- COC(=O)[SiH2]OCS + O ⇌ O=C(O)[SiH2]OCS + CO: 26.7; 20.2; -3.5
- O=C(O)[SiH2]OC(S)Cl + Cl ⇌ O=C(O)[SiH2]OCS + ClCl: 125.9; 121.0; -21.2
- OCCO[SiH2]B(O)O ⇌ O=CCO[SiH2]B(O)O + [H][H]: 87.0; 49.2; -8.6
- N#CC(O)CO[SiH2]B(O)O ⇌ O=CCO[SiH2]B(O)O + C#N: 65.0; 12.4; -2.2
- O=CC(Cl)O[SiH2]B(O)O + Cl ⇌ O=CCO[SiH2]B(O)O + ClCl: 135.8; 128.0; -22.4
- COC(O)CO[SiH2]B(O)O ⇌ O=CCO[SiH2]B(O)O + CO: 69.3; 9.2; -1.6
- CC=O + CO[SiH2]B(O)O ⇌ O=CCO[SiH2]B(O)O + C: -7.8; 1.7; -0.3
- ON=CCO[SiH2]B(O)O + O ⇌ O=CCO[SiH2]B(O)O + NO: 62.6; 51.4; -9.0
- O=C(O)CO[SiH2]B(O)O + O ⇌ O=CCO[SiH2]B(O)O + OO: 384.8; 373.6; -65.5
- CN=CCO[SiH2]B(O)O + O ⇌ O=CCO[SiH2]B(O)O + CN: 36.7; 24.3; -4.3
- CC=O + CO[SiH2]CO ⇌ O=CCO[SiH2]CO + C: -20.7; -4.8; 0.8
- CN=CCO[SiH2]CO + O ⇌ O=CCO[SiH2]CO + CN: 30.2; 24.0; -4.2
- OC[SiH2]OCC=NO + O ⇌ O=CCO[SiH2]CO + NO: 53.3; 47.3; -8.3
- OC[SiH2]OCC(O)O ⇌ O=CCO[SiH2]CO + O: 39.0; -10.7; 1.9
- O=CC(Cl)O[SiH2]CO + Cl ⇌ O=CCO[SiH2]CO + ClCl: 124.6; 123.4; -21.6
- N#CC(O)CO[SiH2]CO ⇌ O=CCO[SiH2]CO + C#N: 66.0; 17.9; -3.1
- COC(O)CO[SiH2]CO ⇌ O=CCO[SiH2]CO + CO: 49.6; -7.3; 1.3
- O=CCO[SiH2]C(O)Cl + Cl ⇌ O=CCO[SiH2]CO + ClCl: 137.4; 134.9; -23.6
- CCCl + CO[SiH2]C=O ⇌ O=C[SiH2]OCCCl + C: -22.8; -10.2; 1.8
- CN=C[SiH2]OCCCl + O ⇌ O=C[SiH2]OCCCl + CN: 44.8; 40.8; -7.1
- O=C(O)[SiH2]OCCCl + O ⇌ O=C[SiH2]OCCCl + OO: 380.8; 377.4; -66.1
- OC[SiH2]OCCCl ⇌ O=C[SiH2]OCCCl + [H][H]: 98.0; 60.7; -10.6
- COC(O)[SiH2]OCCCl ⇌ O=C[SiH2]OCCCl + CO: 57.0; 6.0; -1.1
- O=C[SiH2]OC(Cl)CCl + Cl ⇌ O=C[SiH2]OCCCl + ClCl: 130.9; 128.5; -22.5
- OC(O)[SiH2]OCCCl ⇌ O=C[SiH2]OCCCl + O: 41.9; -7.5; 1.3
- C=CO[SiH2]C=O + Cl ⇌ O=C[SiH2]OCCCl: -52.0; -5.4; 0.9
- NCO[SiH2][N+](=O)[O-] + 2 O ⇌ O=[N+]([O-])CO[SiH2][N+](=O)[O-] + 3 [H][H]: 461.6; 450.3; -78.9
- O=[N+]([O-])[SiH2]OC(Cl)[N+](=O)[O-] + Cl ⇌ O=[N+]([O-])CO[SiH2][N+](=O)[O-] + ClCl: 108.6; 106.1; -18.6